Effects of one substituent (calculated, gas phase, 298.15 K, machine-learned potential, ±0.02 eV)

**Bond dissociation enthalpy**

substituent,molecule,product,bond dissociation enthalpy (eV)
carboxy,NCOC(=O)NCC(=O)O,NC[O] + O=[C]NCC(=O)O,4.216
amino,NCNC(=O)OCN,NCN[C]=O + NC[O],4.280
methylthio,CSCNC(=O)OCN,CSCN[C]=O + NC[O],4.282
mercapto,NCOC(=O)NCS,NC[O] + O=[C]NCS,4.332
hydroxy,NCOC(=O)NCO,NC[O] + O=[C]NCO,4.345

**Proton affinity**

substituent,molecule,product,proton affinity (eV)
acetoxy,CC(=O)OCNC(=O)COP(=O)(O)O,CC(=O)OCNC(=[OH+])COP(=O)(O)O,8.937
carboxy,O=C(O)CNC(=O)COP(=O)(O)O,O=C(O)CNC(=[OH+])COP(=O)(O)O,9.238
H,CNC(=O)COP(=O)(O)O,CNC(=[OH+])COP(=O)(O)O,9.462
acetamido,CC(=O)NCNC(=O)COP(=O)(O)O,CC(=O)NCNC(=[OH+])COP(=O)(O)O,9.570
hydroxymethyl,O=C(COP(=O)(O)O)NCCO,O=P(O)(O)OCC(=[OH+])NCCO,9.599